**Computed reaction enthalpies from bond strengths (gas phase, 298.15 K, bond dissociation enthalpies in kcal/mol, ±0.6 kcal/mol)**

O=[N+]([O-])CC=Cc1cccc(S)c1 + methane, C -> CC=Cc1cccc(S)c1 + nitromethane, C[N+](=O)[O-]
Broken: C-C in O=[N+]([O-])CC=Cc1cccc(S)c1 100.7, C-H in methane, C 104.7
Formed: C-C in CC=Cc1cccc(S)c1 101.5, C-H in nitromethane, C[N+](=O)[O-] 101.0
ΔH = 205.4 - 202.5 = 2.9 kcal/mol